Calculated bond dissociation enthalpies (gas phase, 298.15 K, some bonds left out, ±0.02 eV)

**CN(C)c1cc(C(C)(C)C)n[nH]1**

bond: radicals formed | bond dissociation enthalpy (eV)
- C-H: CN(C)c1[c]c(C(C)(C)C)n[nH]1 + hydrogen atom, [H] | 5.187
- C-C: CN(C)c1c[c]n[nH]1 + tert-butyl radical, C[C](C)C | 4.550
- C-H: [CH2]C(C)(C)c1cc(N(C)C)[nH]n1 + hydrogen atom, [H] | 4.441
- C-N: C[N]C + CC(C)(C)c1c[c][nH]n1 | 4.376
- C-H: [CH2]N(C)c1cc(C(C)(C)C)n[nH]1 + hydrogen atom, [H] | 3.963
- N-H: CN(C)C1=CC(C(C)(C)C)=N[N]1 + hydrogen atom, [H] | 3.716
- C-C: C[C](C)c1cc(N(C)C)[nH]n1 + methyl radical, [CH3] | 3.341
- C-N: methyl radical, [CH3] + C[N]c1cc(C(C)(C)C)n[nH]1 | 2.799

**CN(C)c1cc(C(N)=O)[nH]n1**

- C-H: CN(C)c1[c]c(C(N)=O)[nH]n1 + hydrogen atom, [H] | 5.176
- N-H: CN(C)c1cc(C([NH])=O)[nH]n1 + hydrogen atom, [H] | 4.850
- C-C: CN(C)c1c[c][nH]n1 + N[C]=O | 4.736
- C-N: C[N]C + NC(=O)c1c[c]n[nH]1 | 4.423
- C-N: CN(C)c1cc([C]=O)[nH]n1 + amino radical, [NH2] | 4.361
- C-H: [CH2]N(C)c1cc(C(N)=O)[nH]n1 + hydrogen atom, [H] | 3.964
- N-H: CN(C)C1=N[N]C(C(N)=O)=C1 + hydrogen atom, [H] | 3.767
- C-N: methyl radical, [CH3] + C[N]c1cc(C(N)=O)[nH]n1 | 3.087

**CN(C)c1cc(C(N)=O)n[nH]1**

- C-H: CN(C)c1[c]c(C(N)=O)n[nH]1 + hydrogen atom, [H] | 5.293
- C-C: CN(C)c1c[c]n[nH]1 + N[C]=O | 4.697
- C-N: C[N]C + NC(=O)c1c[c][nH]n1 | 4.436
- C-N: CN(C)c1cc([C]=O)n[nH]1 + amino radical, [NH2] | 4.425
- C-H: [CH2]N(C)c1cc(C(N)=O)n[nH]1 + hydrogen atom, [H] | 3.970
- N-H: CN(C)C1=CC(C(N)=O)=N[N]1 + hydrogen atom, [H] | 3.729
- C-N: methyl radical, [CH3] + C[N]c1cc(C(N)=O)n[nH]1 | 2.871

**CN(C)c1cc(CN)n[nH]1**

- C-H: CN(C)c1[c]c(CN)n[nH]1 + hydrogen atom, [H] | 5.208
- C-N: C[N]C + NCc1c[c][nH]n1 | 4.373
- C-C: CN(C)c1c[c]n[nH]1 + [CH2]N | 4.359
- N-H: CN(C)c1cc(C[NH])n[nH]1 + hydrogen atom, [H] | 4.351
- C-H: [CH2]N(C)c1cc(CN)n[nH]1 + hydrogen atom, [H] | 3.959
- N-H: CN(C)C1=CC(CN)=N[N]1 + hydrogen atom, [H] | 3.734
- C-H: CN(C)c1cc([CH]N)n[nH]1 + hydrogen atom, [H] | 3.521
- C-N: [CH2]c1cc(N(C)C)[nH]n1 + amino radical, [NH2] | 3.253
- C-N: methyl radical, [CH3] + C[N]c1cc(CN)n[nH]1 | 2.827

**CN(C)c1cc(Cl)[nH]n1**

- C-H: CN(C)c1[c]c(Cl)[nH]n1 + hydrogen atom, [H] | 5.247
- C-N: C[N]C + Clc1c[c]n[nH]1 | 4.418
- C-Cl: CN(C)c1c[c][nH]n1 + chlorine atom, [Cl] | 4.359
- C-H: [CH2]N(C)c1cc(Cl)[nH]n1 + hydrogen atom, [H] | 3.968
- N-H: CN(C)C1=N[N]C(Cl)=C1 + hydrogen atom, [H] | 3.775
- C-N: methyl radical, [CH3] + C[N]c1cc(Cl)[nH]n1 | 3.115

**CN(C)c1cc(N)[nH]n1**

- C-H: CN(C)c1[c]c(N)[nH]n1 + hydrogen atom, [H] | 5.202
- C-N: CN(C)c1c[c][nH]n1 + amino radical, [NH2] | 4.701
- C-N: C[N]C + Nc1c[c]n[nH]1 | 4.378
- C-H: [CH2]N(C)c1cc(N)[nH]n1 + hydrogen atom, [H] | 3.994
- N-H: CN(C)c1cc([NH])[nH]n1 + hydrogen atom, [H] | 3.583
- N-H: CN(C)C1=N[N]C(N)=C1 + hydrogen atom, [H] | 3.552
- C-N: methyl radical, [CH3] + C[N]c1cc(N)[nH]n1 | 3.065

**CN(C)c1cc(N)n[nH]1**

- C-H: CN(C)c1[c]c(N)n[nH]1 + hydrogen atom, [H] | 5.220
- C-N: CN(C)c1c[c]n[nH]1 + amino radical, [NH2] | 4.706
- C-N: C[N]C + Nc1c[c][nH]n1 | 4.383
- C-H: [CH2]N(C)c1cc(N)n[nH]1 + hydrogen atom, [H] | 3.963
- N-H: CN(C)c1cc([NH])n[nH]1 + hydrogen atom, [H] | 3.870
- N-H: CN(C)C1=CC(N)=N[N]1 + hydrogen atom, [H] | 3.559
- C-N: methyl radical, [CH3] + C[N]c1cc(N)n[nH]1 | 2.786

**CN(C)c1cc([N+](=O)[O-])n[nH]1**

- C-H: CN(C)c1[c]c([N+](=O)[O-])n[nH]1 + hydrogen atom, [H] | 5.319
- C-N: C[N]C + O=[N+]([O-])c1c[c][nH]n1 | 4.479
- C-H: [CH2]N(C)c1cc([N+](=O)[O-])n[nH]1 + hydrogen atom, [H] | 3.986
- N-H: CN(C)C1=CC([N+](=O)[O-])=N[N]1 + hydrogen atom, [H] | 3.798
- C-N: CN(C)c1c[c]n[nH]1 + O=[N+][O-] | 3.236
- C-N: methyl radical, [CH3] + C[N]c1cc([N+](=O)[O-])n[nH]1 | 2.937